Distorted molecules, calculated positions (Å) and forces (eV/Å, ±0.009). Atoms in the order of the SMILES, hydrogens last

COC(=O)c1ccc(SC)o1:

Energy above the relaxed shape: 0.462 eV

atom	x (Å)	y (Å)	z (Å)	Fx (eV/Å)	Fy (eV/Å)	Fz (eV/Å)
C1	-0.067	-3.478	0.832	1.737	-0.374	-3.455
O2	0.063	-2.120	0.401	1.660	-0.225	1.389
C3	-0.889	-1.639	-0.323	-2.958	-0.348	-0.736
O4	-1.911	-2.270	-0.613	1.303	0.904	0.085
C5	-0.709	-0.233	-0.692	-0.665	0.292	-0.817
C6	-1.542	0.608	-1.384	0.958	0.457	0.625
C7	-0.856	1.885	-1.428	-1.582	-0.825	-0.747
C8	0.316	1.661	-0.818	1.278	2.116	0.232
S9	1.649	2.792	-0.548	-0.349	-0.443	-0.539
C10	1.771	2.696	1.227	3.088	-0.116	-0.125
O11	0.428	0.427	-0.375	0.786	-1.508	0.820
H12	0.821	-3.716	1.373	0.466	0.004	0.308
H13	-0.914	-3.680	1.354	-2.443	-0.057	1.679
H14	-0.136	-4.089	-0.105	0.227	0.278	0.908
H15	-2.512	0.354	-1.723	-0.564	-0.121	-0.311
H16	-1.212	2.802	-1.873	0.146	-0.118	0.142
H17	1.989	1.694	1.559	-0.252	-0.417	-0.021
H18	2.698	3.270	1.523	-1.092	-0.308	-0.440
H19	0.942	3.092	1.693	-1.743	0.812	1.004

C#CC(=O)/C=C/[C@@H](O)C(=O)OC:

Energy above the relaxed shape: 2.125 eV

atom	x (Å)	y (Å)	z (Å)	Fx (eV/Å)	Fy (eV/Å)	Fz (eV/Å)
C1	2.126	-0.048	3.268	0.000	0.006	0.018
C2	2.460	-0.323	2.143	0.002	-0.007	-0.054
C3	2.885	-0.665	0.787	0.047	0.011	0.133
O4	3.926	-1.266	0.605	-0.028	0.003	-0.047
C5	2.014	-0.257	-0.328	-0.071	0.038	-0.075
C6	0.865	0.396	-0.143	0.001	-0.067	0.113
C7	-0.032	0.816	-1.272	-0.182	0.109	0.353
O8	0.509	0.534	-2.528	-0.112	-0.096	-0.070
C9	-1.383	0.128	-1.137	-0.591	0.320	1.062
O10	-1.822	-0.607	-1.984	0.001	1.292	2.264
O11	-2.178	0.524	0.343	6.311	0.277	-5.776
C12	-3.269	-0.206	0.187	-3.627	-0.893	2.037
H13	1.851	0.185	4.268	-0.005	-0.003	-0.014
H14	2.364	-0.515	-1.317	0.011	-0.011	-0.008
H15	0.535	0.655	0.856	-0.052	0.002	-0.004
H16	-0.214	1.893	-1.178	-0.059	-0.020	0.015
H17	-0.093	-0.091	-2.950	0.176	0.066	-0.082
H18	-3.960	0.113	-0.587	-0.025	0.112	-0.225
H19	-3.611	0.111	1.164	-2.036	-0.974	0.398
H20	-3.153	-1.285	0.147	0.239	-0.165	-0.041